Vibrations (calculated, gas phase, harmonic)

O=C(OC1CCCCCC1)[C@H]1CCC[C@@H]2C[C@H]21, C15H24O2

Frequencies (harmonic, cm-1): 18, 36, 58, 88, 98, 127, 180, 183, 216, 228, 258, 292, 312, 320, 346, 393, 402, 408, 442, 486, 501, 516, 550, 583, 671, 746, 766, 782, 799, 810, 837, 843, 860, 869, 874, 882, 894, 920, 932, 973, 978, 998, 1001, 1023, 1030, 1040, 1047, 1061, 1080, 1100, 1114, 1136, 1136, 1155, 1172, 1186, 1203, 1209, 1215, 1226, 1231, 1240, 1257, 1264, 1290, 1304, 1306, 1315, 1328, 1340, 1353, 1358, 1368, 1381, 1384, 1386, 1398, 1402, 1408, 1414, 1429, 1458, 1486, 1488, 1492, 1493, 1496, 1500, 1506, 1508, 1511, 1512, 1774, 3014, 3016, 3026, 3028, 3036, 3038, 3042, 3046, 3052, 3063, 3068, 3071, 3072, 3076, 3077, 3079, 3092, 3096, 3096, 3103, 3121, 3127, 3130, 3217
Zero-point energy: 10.091 eV
Entropy at 298.15 K (vibrations below 60 cm^-1 counted as 60): 526.8 J/(mol K)
Rotational constants (GHz): 1.148, 0.236, 0.214

O=C(OC1CCCCCC1)[C@H]1CCC[C@@H]2C[C@@H]21, C15H24O2

Frequencies (harmonic, cm-1): 14, 32, 48, 60, 80, 136, 161, 194, 224, 245, 273, 278, 301, 320, 342, 386, 406, 418, 437, 466, 495, 534, 565, 618, 686, 743, 762, 785, 798, 813, 835, 848, 855, 867, 870, 916, 919, 928, 967, 973, 978, 996, 1017, 1030, 1041, 1045, 1053, 1067, 1082, 1098, 1110, 1119, 1137, 1146, 1179, 1185, 1193, 1199, 1221, 1230, 1237, 1239, 1239, 1258, 1292, 1308, 1317, 1331, 1336, 1358, 1364, 1368, 1380, 1384, 1390, 1390, 1400, 1401, 1403, 1410, 1419, 1437, 1482, 1490, 1491, 1494, 1496, 1497, 1504, 1506, 1512, 1513, 1782, 3014, 3017, 3019, 3024, 3025, 3029, 3032, 3034, 3036, 3038, 3062, 3067, 3068, 3075, 3078, 3081, 3084, 3086, 3099, 3102, 3133, 3160, 3194, 3224
Zero-point energy: 10.101 eV
Entropy at 298.15 K (vibrations below 60 cm^-1 counted as 60): 531.4 J/(mol K)
Rotational constants (GHz): 1.198, 0.202, 0.187

C#CNC(=O)n1nnc(O)c1F, C5H3FN4O2

Frequencies (harmonic, cm-1): 52, 69, 100, 124, 201, 267, 280, 314, 319, 362, 410, 422, 436, 548, 558, 592, 649, 691, 696, 711, 743, 797, 893, 1022, 1114, 1169, 1180, 1247, 1292, 1386, 1402, 1529, 1554, 1735, 1850, 2230, 3473, 3570, 3818
Zero-point energy: 2.468 eV
Entropy at 298.15 K (vibrations below 60 cm^-1 counted as 60): 429.0 J/(mol K)
Rotational constants (GHz): 2.643, 0.543, 0.451

C=C[C@H](N/C=C/OC(C)=O)B(O)O, C7H12BNO4

Frequencies (harmonic, cm-1): 23, 43, 57, 59, 71, 91, 114, 163, 183, 192, 253, 279, 353, 371, 400, 421, 444, 514, 558, 599, 613, 618, 652, 662, 692, 732, 802, 877, 923, 934, 944, 964, 1002, 1017, 1021, 1027, 1059, 1070, 1114, 1155, 1202, 1240, 1280, 1299, 1318, 1325, 1341, 1391, 1410, 1451, 1454, 1481, 1488, 1504, 1689, 1740, 1806, 2996, 3066, 3143, 3149, 3168, 3183, 3188, 3240, 3256, 3548, 3778, 3857
Zero-point energy: 5.397 eV
Entropy at 298.15 K (vibrations below 60 cm^-1 counted as 60): 514.9 J/(mol K)
Rotational constants (GHz): 1.618, 0.315, 0.302